Calculated heats of reaction (gas phase, 298.15 K, machine-learned potential, ±3 kJ/mol):

reaction	type	heat of reaction (kJ/mol)
CC(=O)Oc1ccc(C(C)=O)nc1 + ClCl = CC(=O)Oc1ccc(C(=O)CCl)nc1 + Cl	chlorination of a saturated carbon	-100.9
CC(=O)Oc1ccc(C(C)=O)nc1 + CN = CN=C(C)c1ccc(OC(C)=O)cn1 + O	imine formation with methylamine	-3.8
COCOC(=O)c1ccccc1 + O = COCO + O=C(O)c1ccccc1	hydrolysis of the C(=O)-O bond	4.9
COCOC(=O)c1ccccc1 + ClCl = COC(Cl)OC(=O)c1ccccc1 + Cl	chlorination of a saturated carbon	-130.4
CCc1c[nH]c2cc(S(C)(=O)=O)ccc12 + O[N+](=O)[O-] = CCc1c[nH]c2cc(S(C)(=O)=O)cc([N+](=O)[O-])c12 + O	nitration of the aromatic ring with nitric acid	-111.0
CCc1c[nH]c2cc(S(C)(=O)=O)ccc12 + O[N+](=O)[O-] = CCc1c[nH]c2c([N+](=O)[O-])c(S(C)(=O)=O)ccc12 + O	nitration of the aromatic ring with nitric acid	-101.7
CN(C)CC(O)CCC(=O)O + CO = COC(=O)CCC(O)CN(C)C + O	esterification with methanol	-16.7
CN(C)CC(O)CCC(=O)O + C = CCCC(=O)O + CN(C)CCO	exchange of groups with methane	32.6